Conformers, calculated (isolated molecules, atoms numbered as in the SMILES, hydrogens last, machine-learned potential, ±0.4 kJ/mol)

O=CC[C@H]([SiH3])CC(F)(F)F:

| conformer | shape | energy above the lowest (kJ/mol) |
| --- | --- | --- |
| 1 | O1-C2-C3-C4 -10°; C2-C3-C4-Si5 58°; C3-C4-C6-C7 -59°; C4-C6-C7-F8 73° | 0.00 |
| 2 | O1-C2-C3-C4 6°; C2-C3-C4-Si5 -164°; C3-C4-C6-C7 -177°; C4-C6-C7-F8 54° | 3.54 |
| 3 | O1-C2-C3-C4 -5°; C2-C3-C4-Si5 -74°; C3-C4-C6-C7 -72°; C4-C6-C7-F8 68° | 4.86 |
| 4 | O1-C2-C3-C4 -3°; C2-C3-C4-Si5 -72°; C3-C4-C6-C7 -168°; C4-C6-C7-F8 -61° | 5.72 |
| 5 | O1-C2-C3-C4 15°; C2-C3-C4-Si5 -141°; C3-C4-C6-C7 -65°; C4-C6-C7-F8 63° | 7.58 |

O=CC[C@H]([SiH3])C[C@@H]1CO1:

| conformer | shape | energy above the lowest (kJ/mol) |
| --- | --- | --- |
| 1 | O1-C2-C3-C4 -16°; C2-C3-C4-Si5 58°; C3-C4-C6-C7 -54°; C4-C6-C7-C8 149° | 0.00 |
| 2 | O1-C2-C3-C4 6°; C2-C3-C4-Si5 -163°; C3-C4-C6-C7 64°; C4-C6-C7-C8 136° | 4.97 |
| 3 | O1-C2-C3-C4 -120°; C2-C3-C4-Si5 -169°; C3-C4-C6-C7 -165°; C4-C6-C7-C8 138° | 7.85 |
| 4 | O1-C2-C3-C4 -3°; C2-C3-C4-Si5 -73°; C3-C4-C6-C7 -176°; C4-C6-C7-C8 140° | 8.60 |
| 5 | O1-C2-C3-C4 8°; C2-C3-C4-Si5 -167°; C3-C4-C6-C7 57°; C4-C6-C7-C8 -99° | 9.01 |

O=CC[C@H]([SiH3])CCO:

| conformer | shape | energy above the lowest (kJ/mol) |
| --- | --- | --- |
| 1 | O1-C2-C3-C4 4°; C2-C3-C4-Si5 -149°; C3-C4-C6-C7 -62°; C4-C6-C7-O8 -61°; C6-C7-O8-H20 79°; hydrogen bond O8-H···O1 1.99 Å | 0.00 |
| 2 | O1-C2-C3-C4 0°; C2-C3-C4-Si5 55°; C3-C4-C6-C7 63°; C4-C6-C7-O8 60°; C6-C7-O8-H20 -86°; hydrogen bond O8-H···O1 2.02 Å | 9.30 |
| 3 | O1-C2-C3-C4 -90°; C2-C3-C4-Si5 -178°; C3-C4-C6-C7 66°; C4-C6-C7-O8 -59°; C6-C7-O8-H20 -41°; hydrogen bond O8-H···O1 2.09 Å | 10.10 |
| 4 | O1-C2-C3-C4 -15°; C2-C3-C4-Si5 62°; C3-C4-C6-C7 -47°; C4-C6-C7-O8 76°; C6-C7-O8-H20 66° | 11.23 |
| 5 | O1-C2-C3-C4 -125°; C2-C3-C4-Si5 -170°; C3-C4-C6-C7 -172°; C4-C6-C7-O8 59°; C6-C7-O8-H20 179° | 12.73 |

O=CC[C@H]([SiH3])Cc1ccncc1:

| conformer | shape | energy above the lowest (kJ/mol) |
| --- | --- | --- |
| 1 | O1-C2-C3-C4 -8°; C2-C3-C4-Si5 56°; C3-C4-C6-C7 -54°; C4-C6-C7-C8 -69° | 0.00 |
| 2 | O1-C2-C3-C4 6°; C2-C3-C4-Si5 -163°; C3-C4-C6-C7 -164°; C4-C6-C7-C8 -107° | 1.51 |
| 3 | O1-C2-C3-C4 5°; C2-C3-C4-Si5 -166°; C3-C4-C6-C7 57°; C4-C6-C7-C8 -95° | 2.44 |
| 4 | O1-C2-C3-C4 -7°; C2-C3-C4-Si5 -76°; C3-C4-C6-C7 -179°; C4-C6-C7-C8 -108° | 4.76 |
| 5 | O1-C2-C3-C4 20°; C2-C3-C4-Si5 -149°; C3-C4-C6-C7 -54°; C4-C6-C7-C8 -78° | 5.45 |

O=CCCCC1CCC1:

| conformer | shape | energy above the lowest (kJ/mol) |
| --- | --- | --- |
| 1 | O1-C2-C3-C4 7°; C2-C3-C4-C5 73°; C3-C4-C5-C6 -177°; C4-C5-C6-C7 172° | 0.00 |
| 2 | O1-C2-C3-C4 6°; C2-C3-C4-C5 72°; C3-C4-C5-C6 -180°; C4-C5-C6-C7 -173° | 0.44 |
| 3 | O1-C2-C3-C4 0°; C2-C3-C4-C5 -180°; C3-C4-C5-C6 -180°; C4-C5-C6-C7 -69° | 0.49 |
| 4 | O1-C2-C3-C4 1°; C2-C3-C4-C5 177°; C3-C4-C5-C6 66°; C4-C5-C6-C7 65° | 2.35 |
| 5 | O1-C2-C3-C4 126°; C2-C3-C4-C5 -65°; C3-C4-C5-C6 179°; C4-C5-C6-C7 -174° | 2.79 |

O=CCCCCC(=O)O:

| conformer | shape | energy above the lowest (kJ/mol) |
| --- | --- | --- |
| 1 | O1-C2-C3-C4 -9°; C2-C3-C4-C5 -82°; C3-C4-C5-C6 71°; C4-C5-C6-C7 -84°; C5-C6-C7-O8 -1° | 0.00 |
| 2 | O1-C2-C3-C4 2°; C2-C3-C4-C5 -177°; C3-C4-C5-C6 -177°; C4-C5-C6-C7 71°; C5-C6-C7-O8 16° | 1.00 |
| 3 | O1-C2-C3-C4 0°; C2-C3-C4-C5 -180°; C3-C4-C5-C6 -180°; C4-C5-C6-C7 -179°; C5-C6-C7-O8 1° | 1.51 |
| 4 | O1-C2-C3-C4 6°; C2-C3-C4-C5 65°; C3-C4-C5-C6 54°; C4-C5-C6-C7 53°; C5-C6-C7-O8 -105° | 3.15 |
| 5 | O1-C2-C3-C4 121°; C2-C3-C4-C5 -67°; C3-C4-C5-C6 -180°; C4-C5-C6-C7 70°; C5-C6-C7-O8 8° | 3.81 |